**Geometry (calculated, gas phase, Å, at the energy minimum)**

**C[C@@](O)(c1ccnnc1B(O)O)C(F)(F)F, C7H8BF3N2O3**

24
C[C@@](O)(c1ccnnc1B(O)O)C(F)(F)F
C 0.0225 -1.9635 0.5983
C 0.8501 -0.6834 0.4960
O 1.7998 -0.7330 -0.5396
C -0.0707 0.5294 0.3366
C -0.3197 1.4323 1.3546
C -1.1814 2.4963 1.1126
N -1.7945 2.7015 -0.0464
N -1.5636 1.8395 -1.0244
C -0.7411 0.7825 -0.8830
B -0.7394 0.0050 -2.2732
O -0.0176 -1.1387 -2.4870
O -1.4972 0.4951 -3.2712
C 1.7296 -0.5852 1.7522
F 2.5823 -1.6018 1.8109
F 0.9935 -0.6293 2.8769
F 2.4388 0.5426 1.7836
H -0.6382 -1.9254 1.4617
H -0.5797 -2.0803 -0.2980
H 0.6878 -2.8191 0.6893
H 1.3620 -1.0696 -1.3316
H 0.1346 1.3449 2.3272
H -1.3946 3.2249 1.8819
H -0.1277 -1.4605 -3.3854
H -1.9356 1.2957 -2.9420

Rotational constants (GHz): 0.828, 0.434, 0.320

**CN(C)[C@@]1(/C=N/c2nnccc2N)CN(C#N)[C@@H]([N+](=O)[O-])C[C@@H]1Cl, C13H17ClN8O2**

41
CN(C)[C@@]1(/C=N/c2nnccc2N)CN(C#N)[C@@H]([N+](=O)[O-])C[C@@H]1Cl
C 2.7295 0.6835 -2.5045
N 2.0612 0.9730 -1.2458
C 1.6333 2.3648 -1.1986
C 1.0165 0.0385 -0.8296
C 0.7565 0.3080 0.6372
N -0.4289 0.3991 1.0938
C -0.5902 0.6080 2.4836
N 0.3917 0.2711 3.3043
N 0.2757 0.4369 4.6187
C -0.8668 0.9476 5.0792
C -1.9479 1.2991 4.2857
C -1.8347 1.1221 2.9137
N -2.8099 1.4555 2.0221
C -0.2603 0.1976 -1.6759
N -1.2601 -0.8463 -1.4309
C -2.4755 -0.4835 -1.0400
N -3.5289 -0.1373 -0.6886
C -0.8816 -2.2111 -1.3331
N -0.6841 -2.8233 -2.7293
O -0.6213 -4.0391 -2.7598
O -0.5638 -2.0722 -3.6805
C 0.4119 -2.4064 -0.5543
C 1.4808 -1.4207 -0.9987
Cl 2.9748 -1.7540 -0.0846
H 3.4627 1.4690 -2.6758
H 3.2732 -0.2561 -2.4476
H 2.0584 0.6610 -3.3738
H 0.9678 2.6461 -2.0260
H 2.5148 3.0008 -1.2476
H 1.1206 2.5724 -0.2608
H 1.6394 0.4066 1.2675
H -0.9090 1.0660 6.1529
H -2.8539 1.6911 4.7269
H -3.7375 1.5655 2.3921
H -2.7748 1.0120 1.1164
H 0.0039 0.1847 -2.7327
H -0.7347 1.1454 -1.4388
H -1.6884 -2.7969 -0.9035
H 0.7636 -3.4266 -0.6896
H 0.1891 -2.2592 0.5018
H 1.7269 -1.5925 -2.0456

Rotational constants (GHz): 0.318, 0.168, 0.144

**CN(C)[C@@]1(/C=N/c2nnccc2N)CN(C#N)[C@H]([N+](=O)[O-])C[C@@H]1Cl, C13H17ClN8O2**

41
CN(C)[C@@]1(/C=N/c2nnccc2N)CN(C#N)[C@H]([N+](=O)[O-])C[C@@H]1Cl
C -1.5043 -0.3640 3.5056
N -0.6102 -0.8845 2.4869
C -0.9780 -2.2494 2.1321
C -0.4429 -0.0308 1.3110
C 0.7000 -0.6390 0.5212
N 0.6981 -0.6568 -0.7504
C 1.7900 -1.2768 -1.3980
N 2.4265 -2.2577 -0.7804
N 3.4475 -2.8823 -1.3637
C 3.7963 -2.4905 -2.5881
C 3.1564 -1.4914 -3.3088
C 2.0895 -0.8420 -2.7084
N 1.3932 0.1830 -3.2790
C -1.7289 0.0815 0.4437
N -2.1429 1.4785 0.2305
C -3.4288 1.6858 -0.0905
N -4.5511 1.8760 -0.3197
C -1.1975 2.4326 -0.2269
N -0.9159 2.3067 -1.7328
O -0.1750 3.1532 -2.1967
O -1.4245 1.3823 -2.3442
C 0.1382 2.3011 0.5172
C -0.0329 1.3965 1.7271
Cl 1.4798 1.3995 2.6676
H -1.5898 -1.1121 4.2906
H -2.5190 -0.1510 3.1372
H -1.0952 0.5357 3.9592
H -2.0056 -2.3411 1.7524
H -0.8936 -2.8726 3.0197
H -0.2973 -2.6438 1.3793
H 1.5188 -1.0449 1.1134
H 4.6345 -3.0250 -3.0127
H 3.4800 -1.2360 -4.3084
H 1.4820 0.3000 -4.2724
H 0.4745 0.3690 -2.9092
H -1.5802 -0.4152 -0.5125
H -2.5544 -0.3942 0.9685
H -1.6189 3.4306 -0.1409
H 0.9022 1.8974 -0.1437
H 0.4728 3.2822 0.8407
H -0.7935 1.8093 2.3835

Rotational constants (GHz): 0.291, 0.187, 0.147

**CCO[C@@H]1CC[C@@H](C(C)C)N[C@@H]1CC(=O)c1nnco1, C14H23N3O3**

43
CCO[C@@H]1CC[C@@H](C(C)C)N[C@@H]1CC(=O)c1nnco1
C -1.7768 -0.5431 4.1115
C -0.6025 -0.7608 3.1898
O -0.7137 0.1500 2.1023
C 0.3913 0.1041 1.2139
C 0.4825 1.4313 0.4910
C 1.6304 1.4121 -0.5141
C 1.5389 0.2285 -1.4716
C 2.7651 0.1173 -2.3828
C 2.9823 1.3971 -3.1847
C 2.6502 -1.0637 -3.3438
N 1.4209 -0.9917 -0.6706
C 0.2692 -1.0511 0.2178
C -1.0896 -1.0469 -0.5167
C -2.2340 -1.2268 0.4421
O -2.4202 -2.2376 1.0830
C -3.1839 -0.0876 0.5534
N -3.2051 0.9919 -0.1570
N -4.2727 1.7517 0.3255
C -4.7861 1.0508 1.2766
O -4.1644 -0.1268 1.4832
H -2.7090 -0.7838 3.6048
H -1.8106 0.4932 4.4439
H -1.6856 -1.1871 4.9851
H 0.3437 -0.5766 3.7086
H -0.5972 -1.7914 2.8235
H 1.3126 -0.0584 1.7856
H -0.4662 1.6348 -0.0108
H 0.6280 2.2240 1.2249
H 1.6309 2.3452 -1.0750
H 2.5842 1.3426 0.0174
H 0.6617 0.3787 -2.1239
H 3.6295 -0.0460 -1.7323
H 2.0920 1.6420 -3.7679
H 3.8096 1.2688 -3.8818
H 3.2148 2.2485 -2.5492
H 2.6287 -2.0255 -2.8328
H 1.7474 -0.9764 -3.9525
H 3.5043 -1.0839 -4.0200
H 1.4288 -1.8066 -1.2671
H 0.3347 -1.9939 0.7638
H -1.2302 -0.1396 -1.0977
H -1.1068 -1.9035 -1.1932
H -5.6271 1.2963 1.8980

Rotational constants (GHz): 0.596, 0.202, 0.186